Bond dissociation enthalpy by substituent (calculated, isolated molecules, 298.15 K, machine-learned potential, ±0.5 kcal/mol):

substituent: molecule, product, bond dissociation enthalpy (kcal/mol)
- isopropenyl: C=C(C)C(O)(O)COC, C=C(C)[C](O)COC + [OH], 86.0
- dimethylphosphino: COCC(O)(O)P(C)C, COC[C](O)P(C)C + [OH], 92.9
- methylthio: COCC(O)(O)SC, COC[C](O)SC + [OH], 95.3
- H: COCC(O)O, COC[CH]O + [OH], 98.3
- methyl: COCC(C)(O)O, COC[C](C)O + [OH], 99.1
- 2-hydroxyethyl: COCC(O)(O)CCO, COC[C](O)CCO + [OH], 99.6
- trifluoromethoxy: COCC(O)(O)OC(F)(F)F, COC[C](O)OC(F)(F)F + [OH], 104.4

- bromo: C=CC(OC(=O)CBr)c1ccc(Cl)cc1, C=C[C](OC(=O)CBr)c1ccc(Cl)cc1 + [H], 79.5
- H: C=CC(OC(C)=O)c1ccc(Cl)cc1, C=C[C](OC(C)=O)c1ccc(Cl)cc1 + [H], 79.6
- acetyl: C=CC(OC(=O)CC(C)=O)c1ccc(Cl)cc1, C=C[C](OC(=O)CC(C)=O)c1ccc(Cl)cc1 + [H], 79.7
- ethynyl: C#CCC(=O)OC(C=C)c1ccc(Cl)cc1, C#CCC(=O)O[C](C=C)c1ccc(Cl)cc1 + [H], 79.9
- tert-butyl: C=CC(OC(=O)CC(C)(C)C)c1ccc(Cl)cc1, C=C[C](OC(=O)CC(C)(C)C)c1ccc(Cl)cc1 + [H], 80.5
- 2-hydroxyethyl: C=CC(OC(=O)CCCO)c1ccc(Cl)cc1, C=C[C](OC(=O)CCCO)c1ccc(Cl)cc1 + [H], 81.6
- methyl: C=CC(OC(=O)CC)c1ccc(Cl)cc1, C=C[C](OC(=O)CC)c1ccc(Cl)cc1 + [H], 82.5
- trifluoromethyl: C=CC(OC(=O)CC(F)(F)F)c1ccc(Cl)cc1, C=C[C](OC(=O)CC(F)(F)F)c1ccc(Cl)cc1 + [H], 83.0

- formyl: NC(=O)N1CCOC(C=O)C1, NC(=O)N1CCO[C](C=O)C1 + [H], 83.0
- vinyl: C=CC1CN(C(N)=O)CCO1, C=C[C]1CN(C(N)=O)CCO1 + [H], 83.8
- acetyl: CC(=O)C1CN(C(N)=O)CCO1, CC(=O)[C]1CN(C(N)=O)CCO1 + [H], 84.7
- ethynyl: C#CC1CN(C(N)=O)CCO1, C#C[C]1CN(C(N)=O)CCO1 + [H], 86.7
- methoxycarbonyl: COC(=O)C1CN(C(N)=O)CCO1, COC(=O)[C]1CN(C(N)=O)CCO1 + [H], 87.8
- carboxy: NC(=O)N1CCOC(C(=O)O)C1, NC(=O)N1CCO[C](C(=O)O)C1 + [H], 88.6
- cyano: N#CC1CN(C(N)=O)CCO1, N#C[C]1CN(C(N)=O)CCO1 + [H], 89.5
- carbamoyl: NC(=O)C1CN(C(N)=O)CCO1, NC(=O)[C]1CN(C(N)=O)CCO1 + [H], 91.0
- nitro: NC(=O)N1CCOC([N+](=O)[O-])C1, NC(=O)N1CCO[C]([N+](=O)[O-])C1 + [H], 92.3
- methylthio: CSC1CN(C(N)=O)CCO1, CS[C]1CN(C(N)=O)CCO1 + [H], 93.2
- acetamido: CC(=O)NC1CN(C(N)=O)CCO1, CC(=O)N[C]1CN(C(N)=O)CCO1 + [H], 93.3
- mercapto: NC(=O)N1CCOC(S)C1, NC(=O)N1CCO[C](S)C1 + [H], 94.1
- tert-butyl: CC(C)(C)C1CN(C(N)=O)CCO1, CC(C)(C)[C]1CN(C(N)=O)CCO1 + [H], 95.8
- ethyl: CCC1CN(C(N)=O)CCO1, CC[C]1CN(C(N)=O)CCO1 + [H], 96.1
- trifluoromethyl: NC(=O)N1CCOC(C(F)(F)F)C1, NC(=O)N1CCO[C](C(F)(F)F)C1 + [H], 96.5
- methylsulfonyl: CS(=O)(=O)C1CN(C(N)=O)CCO1, CS(=O)(=O)[C]1CN(C(N)=O)CCO1 + [H], 96.7
- hydroxymethyl: NC(=O)N1CCOC(CO)C1, NC(=O)N1CCO[C](CO)C1 + [H], 97.0
- chloro: NC(=O)N1CCOC(Cl)C1, NC(=O)N1CCO[C](Cl)C1 + [H], 97.9
- bromo: NC(=O)N1CCOC(Br)C1, NC(=O)N1CCO[C](Br)C1 + [H], 99.1
- acetoxy: CC(=O)OC1CN(C(N)=O)CCO1, CC(=O)O[C]1CN(C(N)=O)CCO1 + [H], 100.1